## Proton affinities, computed (gas phase, 298.15 K, ±0.6 kcal/mol)

### NC(=O)c1cc(C(=O)O)nc(C(F)(F)F)n1

ion formed	atom	proton affinity (kcal/mol)
NC(=O)c1cc(C(=O)O)[nH+]c(C(F)(F)F)n1	N	201.6
NC(=O)c1cc(C(=O)O)nc(C(F)(F)F)[nH+]1	N	199.0
NC(=[OH+])c1cc(C(=O)O)nc(C(F)(F)F)n1	O	197.7
NC(=O)c1cc(C(O)=[OH+])nc(C(F)(F)F)n1	O	189.1
NC(=O)c1cc(C(=O)[OH2+])nc(C(F)(F)F)n1	O	170.6

### NC(=O)c1cc(C=O)nc(CO)n1

ion formed	atom	proton affinity (kcal/mol)
NC(=O)c1cc(C=O)[nH+]c(CO)n1	N	215.2
NC(=O)c1cc(C=O)nc(CO)[nH+]1	N	214.5
NC(=[OH+])c1cc(C=O)nc(CO)n1	O	205.7
NC(=O)c1cc(C=[OH+])nc(CO)n1	O	192.7

### NC(=O)c1cc(C=O)nc(S)n1

ion formed	atom	proton affinity (kcal/mol)
NC(=O)c1cc(C=O)nc(S)[nH+]1	N	209.1
NC(=O)c1cc(C=O)[nH+]c(S)n1	N	208.9
NC(=[OH+])c1cc(C=O)nc(S)n1	O	205.3
NC(=O)c1cc(C=[OH+])nc(S)n1	O	191.7
NC(=O)c1cc(C=O)nc([SH2+])n1	S	174.4

### NC(=O)c1nc(O)cc(C(=O)O)n1

ion formed	atom	proton affinity (kcal/mol)
NC(=O)c1nc(O)cc(C(=O)O)[nH+]1	N	218.9
NC(=[OH+])c1nc(O)cc(C(=O)O)n1	O	213.6
NC(=O)c1nc(C(=O)O)cc(O)[nH+]1	N	210.8
NC(=O)c1nc(O)cc(C(O)=[OH+])n1	O	196.2
NC(=O)c1nc([OH2+])cc(C(=O)O)n1	O	161.3

### NCc1nc(N)cc(Br)n1

ion formed	atom	proton affinity (kcal/mol)
NCc1nc(N)cc(Br)[nH+]1	N	232.8
Nc1cc(Br)nc(C[NH3+])n1	N	227.9
NCc1nc(Br)cc(N)[nH+]1	N	227.0
NCc1nc([NH3+])cc(Br)n1	N	195.8

### NCc1nc(O)cc(Cc2ccccc2)n1

ion formed	atom	proton affinity (kcal/mol)
NCc1nc(O)cc(Cc2ccccc2)[nH+]1	N	236.7
[NH3+]Cc1nc(O)cc(Cc2ccccc2)n1	N	229.5
NCc1nc(Cc2ccccc2)cc(O)[nH+]1	N	228.5
NCc1nc([OH2+])cc(Cc2ccccc2)n1	O	174.3

### Nc1cc(F)nc(Br)n1

ion formed	atom	proton affinity (kcal/mol)
Nc1cc(F)[nH+]c(Br)n1	N	213.0
Nc1cc(F)nc(Br)[nH+]1	N	209.7
[NH3+]c1cc(F)nc(Br)n1	N	189.2

### Nc1cc(O)nc(Br)n1

ion formed	atom	proton affinity (kcal/mol)
Nc1cc(O)[nH+]c(Br)n1	N	217.8
Nc1cc(O)nc(Br)[nH+]1	N	216.4
[NH3+]c1cc(O)nc(Br)n1	N	195.5
Nc1cc([OH2+])nc(Br)n1	O	170.3

### Nc1nc(Br)cc(-c2ccccc2)n1

ion formed	atom	proton affinity (kcal/mol)
Nc1nc(Br)cc(-c2ccccc2)[nH+]1	N	222.2
Nc1nc(-c2ccccc2)cc(Br)[nH+]1	N	220.7
[NH3+]c1nc(Br)cc(-c2ccccc2)n1	N	204.3

### Nc1nc(O)cc(-c2ccccc2)n1

ion formed	atom	proton affinity (kcal/mol)
Nc1nc(O)cc(-c2ccccc2)[nH+]1	N	228.3
Nc1nc(-c2ccccc2)cc(O)[nH+]1	N	221.1
[NH3+]c1nc(O)cc(-c2ccccc2)n1	N	206.9
Nc1nc([OH2+])cc(-c2ccccc2)n1	O	177.5

### O=C(O)c1cc(S)nc(C(=O)O)n1

ion formed	atom	proton affinity (kcal/mol)
O=C(O)c1cc(S)nc(C(=O)O)[nH+]1	N	214.3
O=C(O)c1cc(S)[nH+]c(C(=O)O)n1	N	206.9
O=C(O)c1cc(S)nc(C(O)=[OH+])n1	O	199.2
O=C(O)c1nc(S)cc(C(O)=[OH+])n1	O	193.4
O=C(O)c1cc([SH2+])nc(C(=O)O)n1	S	168.9

### O=C(O)c1nc(Br)cc(-c2ccccc2)n1

ion formed	atom	proton affinity (kcal/mol)
O=C(O)c1nc(Br)cc(-c2ccccc2)[nH+]1	N	217.8
O=C(O)c1nc(-c2ccccc2)cc(Br)[nH+]1	N	216.8
OC(=[OH+])c1nc(Br)cc(-c2ccccc2)n1	O	205.1